Computed geometry and vibrations of CC(=O)[C@@H]1CCC[C@](C)(/N=C/c2[nH]cc(/C=N\O)c2C)S1, C15H21N3O2S (isolated molecules, Å, at the energy minimum)

42
CC(=O)[C@@H]1CCC[C@](C)(/N=C/c2[nH]cc(/C=N\O)c2C)S1 C15H21N3O2S
C -1.414 0.124 2.320
H -0.710 -6.047 -5.264
H -3.123 1.210 0.464
C 1.464 3.493 2.856
H 0.575 1.152 4.011
H -0.642 -0.621 2.524
C -1.084 0.777 0.974
N 0.733 -4.917 -4.969
C -2.173 1.743 0.518
C -0.230 1.847 3.765
H -0.351 2.507 4.624
H -1.961 -2.262 -1.275
C 0.958 -2.070 -2.530
S 0.533 1.669 1.099
N -1.042 -0.291 -0.002
C 0.389 -3.175 -3.238
H -2.357 -0.412 2.187
C 1.102 -3.917 -4.255
H -2.285 2.581 1.203
H 2.669 5.102 2.159
H -1.795 0.520 4.384
H 2.116 -3.606 -4.478
O -0.583 -5.306 -4.668
H 2.479 -1.156 -3.733
C -0.008 -1.618 -1.653
H -2.336 1.797 3.323
H 1.179 4.840 1.199
C 0.200 2.683 2.576
H -1.652 -4.063 -3.029
H -0.579 3.406 2.312
C 2.334 -1.518 -2.715
C 1.991 4.361 1.744
C -0.904 -3.344 -2.756
H -1.930 2.130 -0.469
N -1.123 -2.404 -1.810
C -1.522 1.089 3.494
C 0.001 -0.540 -0.695
H 3.092 -2.278 -2.524
O 2.002 3.440 3.938
H 0.931 0.023 -0.604
H 2.533 3.739 1.031
H 2.522 -0.687 -2.039

Frequencies (harmonic, cm-1): 14, 28, 40, 48, 67, 82, 95, 107, 124, 125, 153, 174, 182, 209, 225, 236, 252, 253, 268, 282, 321, 336, 344, 372, 395, 420, 426, 468, 475, 485, 514, 543, 546, 599, 607, 614, 629, 676, 680, 696, 709, 798, 831, 834, 858, 874, 876, 916, 923, 936, 946, 959, 963, 964, 980, 1013, 1030, 1058, 1060, 1093, 1101, 1105, 1132, 1159, 1185, 1196, 1202, 1208, 1245, 1254, 1282, 1304, 1331, 1340, 1348, 1372, 1378, 1389, 1396, 1400, 1400, 1408, 1423, 1451, 1468, 1476, 1481, 1482, 1492, 1492, 1496, 1500, 1505, 1508, 1539, 1619, 1685, 1699, 1771, 3015, 3033, 3035, 3038, 3045, 3048, 3050, 3079, 3087, 3089, 3099, 3100, 3120, 3124, 3128, 3139, 3162, 3178, 3307, 3656, 3845
Zero-point energy: 9.443 eV
Entropy at 298.15 K (vibrations below 60 cm^-1 counted as 60): 646.0 J/(mol K)
Rotational constants (GHz): 0.710, 0.106, 0.097